## Computed conformers of CCO[C@@H]1CC[C@@H]1CSc1nnn[nH]1 (gas phase, atoms numbered as in the SMILES, hydrogens last, from a machine-learned potential, ±0.1 kcal/mol)

conformer: shape | ΔE (kcal/mol)
1: C1-C2-O3-C4 -176°; C2-O3-C4-C5 -81°; C6-C7-C8-S9 164°; C7-C8-S9-C10 86°; C8-S9-C10-N11 174°; hydrogen bond N14-H···O3 1.76 Å | 0.00
2: C1-C2-O3-C4 -176°; C2-O3-C4-C5 -161°; C6-C7-C8-S9 -175°; C7-C8-S9-C10 -81°; C8-S9-C10-N11 -1° | 2.01
3: C1-C2-O3-C4 179°; C2-O3-C4-C5 -83°; C6-C7-C8-S9 -171°; C7-C8-S9-C10 -77°; C8-S9-C10-N11 0° | 2.03
4: C1-C2-O3-C4 -180°; C2-O3-C4-C5 -74°; C6-C7-C8-S9 71°; C7-C8-S9-C10 74°; C8-S9-C10-N11 5° | 2.65